Acidities of ON=CC1CCCC1O (calculated, gas phase, 298.15 K, from a machine-learned potential, ±0.5 kcal/mol):

ion formed,atom,deprotonation enthalpy (kcal/mol)
[O-]N=CC1CCCC1O,O,355.1
[O-]C1CCCC1C=NO,O,367.1